Calculated forces (±0.9 kJ/mol/Å), one bond to hydrogen stretched or pressed. Atoms in the order of the SMILES, hydrogens last

molecule,bond,relaxed length (Å),length (Å),"force on H, away from its neighbour (kJ/mol/Å)",energy above the relaxed shape (kJ/mol)
C=CC/N=C(\C[S@@](C)=O)OC,C8–H21,1.087,1.195,-260.4,15.6
C=C[C@@H](CC)OC/C=C\C(C)C,C11–H29,1.090,0.960,609.1,34.7
CC(=O)O[C@@H]1O[C@@H]1c1ccc(F)cc1,C14–H23,1.081,1.298,-402.6,53.3
C=C(C)C=C=CC[Si](C)(C)C,C11–H27,1.092,1.005,357.8,14.4